Tautomeric equilibria, calculated (gas phase, 298.15 K, ±1.4 to 3 kJ/mol)

tautomer A,tautomer B,ΔH (A to B) (kJ/mol),ΔG (A to B) (kJ/mol)
C=C(C)CNC(O)C(=N)P(C)C,C=C(C)CNC(=O)C(N)P(C)C,-96,-96
C=C(C)CNC(O)=C(N)P(C)C,C=C(C)CNC(=O)C(N)P(C)C,-83,-81
C=C(C)CN=C(O)C(N)P(C)C,C=C(C)CNC(=O)C(N)P(C)C,-56,-56
C=C(O)NC(C)F,CC(=O)NC(C)F,-94,-99
CC(O)=NC(C)F,CC(=O)NC(C)F,-48,-52
O=C(C=C(O)O)c1cccc(C(F)(F)F)c1,O=C(O)CC(=O)c1cccc(C(F)(F)F)c1,-12,-16
O=C(O)C=C(O)c1cccc(C(F)(F)F)c1,O=C(O)CC(=O)c1cccc(C(F)(F)F)c1,-35,-35